**Reaction enthalpies from bond strengths, calculated (isolated molecules, 298.15 K, bond dissociation enthalpies in kcal/mol, ±0.6 kcal/mol)**

COc1ccc2ccc(S)nc2c1 + hydrogen fluoride (F) → fluoromethane (CF) + Oc1ccc2ccc(S)nc2c1
Broken: C-O in COc1ccc2ccc(S)nc2c1 66.2, F-H in hydrogen fluoride (F) 136.3
Formed: C-F in fluoromethane (CF) 110.3, O-H in Oc1ccc2ccc(S)nc2c1 88.2
ΔH = 202.5 - 198.5 = 4.0 kcal/mol

COc1ccc2ccc(SC)cc2n1 + hydrogen chloride (Cl) → chloromethane (CCl) + CSc1ccc2ccc(O)nc2c1
Broken: C-O in COc1ccc2ccc(SC)cc2n1 74.2, Cl-H in hydrogen chloride (Cl) 103.0
Formed: C-Cl in chloromethane (CCl) 83.6, O-H in CSc1ccc2ccc(O)nc2c1 97.1
ΔH = 177.2 - 180.7 = -3.5 kcal/mol

COc1ccc2ccc([N+](=O)[O-])nc2c1 + methane (C) → dimethyl ether (COC) + O=[N+]([O-])c1ccc2ccccc2n1
Broken: O-C in COc1ccc2ccc([N+](=O)[O-])nc2c1 104.2, C-H in methane (C) 104.7
Formed: O-C in dimethyl ether (COC) 83.5, C-H in O=[N+]([O-])c1ccc2ccccc2n1 113.2
ΔH = 208.9 - 196.7 = 12.2 kcal/mol